Isomers (computed, gas phase, 298.15 K)

C12H15ClOS (±1 kJ/mol)

| isomer | enthalpy above the lowest of these (kJ/mol) |
| --- | --- |
| C[S@](=O)[C@@H]1CC[C@H](c2ccc(Cl)cc2)C1 | 0 |
| C[S@](=O)[C@H]1CC[C@H](c2ccc(Cl)cc2)C1 | 4 |
| C[S@](=O)[C@H]1CC[C@@H](c2ccc(Cl)cc2)C1 | 5 |
| C[S@](=O)[C@@H]1CC[C@@H](c2ccc(Cl)cc2)C1 | 5 |

C12H22 (±0.9 kJ/mol)

| isomer | enthalpy above the lowest of these (kJ/mol) |
| --- | --- |
| CC(C)(C)[C@@H]1C[C@@H]2CCC[C@@H]2C1 | 0 |
| CC(C)(C)[C@H]1C[C@@H]2CCC[C@@H]2C1 | 0 |
| CC(C)(C)C1C[C@H]2CCC[C@@H]2C1 | 34 |

C8H15NO (±0.8 kJ/mol)

| isomer | enthalpy above the lowest of these (kJ/mol) |
| --- | --- |
| O/N=C/C1CCCCCC1 | 0 |
| O/N=C\C1CCCCCC1 | 2 |

C12H21NO2 (±1 kJ/mol)

| isomer | enthalpy above the lowest of these (kJ/mol) |
| --- | --- |
| CC(C)(C)[C@]12CC[C@H](N)[C@H]1O[C@@H](C=O)C2 | 0 |
| CC(C)(C)[C@]12CC[C@@H](N)[C@H]1O[C@H](C=O)C2 | 3 |
| CC(C)(C)[C@]12CC[C@H](N)[C@H]1O[C@H](C=O)C2 | 5 |
| CC(C)(C)[C@]12CC[C@H](N)[C@@H]1O[C@H](C=O)C2 | 108 |

C8H7F2NOS (±1 kJ/mol)

| isomer | enthalpy above the lowest of these (kJ/mol) |
| --- | --- |
| O=C(Cc1cccs1)/N=C/C(F)F | 0 |
| O=C(Cc1cccs1)/N=C\C(F)F | 7 |

C9H11ClOS (±2 kJ/mol)

| isomer | enthalpy above the lowest of these (kJ/mol) |
| --- | --- |
| CC(=O)C[C@H](Cl)Cc1cccs1 | 0 |
| OC[C@H](S)Cc1ccc(Cl)cc1 | 5 |
| Cc1ccc(C)c(OCCl)c1S | 20 |
| CSC[C@H](Cl)Oc1ccccc1 | 31 |
| COc1ccc([C@H](Cl)CS)cc1 | 33 |
| S[C@H](Cl)CCOc1ccccc1 | 39 |
| ClCCSCOc1ccccc1 | 50 |
| C[S@](=O)Cc1cccc(CCl)c1 | 58 |
| C[S@](=O)CCc1ccc(Cl)cc1 | 60 |
| C[S@](=O)[C@H](Cl)Cc1ccccc1 | 64 |
| Cl[C@H](CCc1cccs1)[C@@H]1CO1 | 124 |
| C#C[C@H]1C[C@]2(Cl)CS[C@]2(OC)C1 | 239 |

C5H10ClNO2 (±1.7 kJ/mol)

| isomer | enthalpy above the lowest of these (kJ/mol) |
| --- | --- |
| O=C(CCCO)NCCl | 0 |
| COCCC(=O)NCCl | 38 |
| CN(CCO)C(=O)CCl | 43 |
| COCN(C)C(=O)CCl | 77 |
| COCC(=O)N(C)CCl | 79 |

C6H14O3S (±1.9 kJ/mol)

| isomer | enthalpy above the lowest of these (kJ/mol) |
| --- | --- |
| CC(C)CCOS(C)(=O)=O | 0 |
| CCC[C@H](O)CS(C)(=O)=O | 11 |
| C[C@H](CCO)CS(C)(=O)=O | 17 |
| CS(=O)(=O)CCCCCO | 30 |
| COCCCCS(C)(=O)=O | 68 |